Computed proton affinities (isolated molecules, 298.15 K, machine-learned potential, ±2 kJ/mol):

Cc1nc(S(C)(=O)=O)cs1:

{"ion_formed": "Cc1[nH+]c(S(C)(=O)=O)cs1", "atom": "N", "proton_affinity_kj_per_mol": 891}
{"ion_formed": "Cc1nc(S(C)(=O)=[OH+])cs1", "atom": "O", "proton_affinity_kj_per_mol": 833}

COCOC(=O)NCCl:

{"ion_formed": "COCOC(=[OH+])NCCl", "atom": "O", "proton_affinity_kj_per_mol": 855}

O=C(F)CC(F)(F)F:

{"ion_formed": "[OH+]=C(F)CC(F)(F)F", "atom": "O", "proton_affinity_kj_per_mol": 690}

C=CCOC=Cc1cccs1:

{"ion_formed": "C=CC[OH+]C=Cc1cccs1", "atom": "O", "proton_affinity_kj_per_mol": 815}

COC(=O)c1nc2ccc(O)cc2[nH]1:

{"ion_formed": "COC(=O)c1[nH]c2cc(O)ccc2[nH+]1", "atom": "N", "proton_affinity_kj_per_mol": 953}
{"ion_formed": "COC(=[OH+])c1nc2ccc(O)cc2[nH]1", "atom": "O", "proton_affinity_kj_per_mol": 875}
{"ion_formed": "C[OH+]C(=O)c1nc2ccc(O)cc2[nH]1", "atom": "O", "proton_affinity_kj_per_mol": 801}
{"ion_formed": "COC(=O)c1nc2ccc([OH2+])cc2[nH]1", "atom": "O", "proton_affinity_kj_per_mol": 749}

COC1CCCC1N(C)C:

{"ion_formed": "COC1CCCC1[NH+](C)C", "atom": "N", "proton_affinity_kj_per_mol": 997}